# Conformers, computed (gas phase, atoms numbered as in the SMILES, hydrogens last, ±0.004 eV)

## CC(=O)C[C@@H](O)COS(C)(=O)=O

{"conformer": "1", "shape": "C1-C2-C4-C5 -166°; C2-C4-C5-O6 -51°; C4-C5-O6-H19 51°; C4-C5-C7-O8 -70°; C5-C7-O8-S9 114°; hydrogen bond O6-H···O3 1.96 Å", "energy_above_the_lowest_ev": 0.000}
{"conformer": "2", "shape": "C1-C2-C4-C5 167°; C2-C4-C5-O6 170°; C4-C5-O6-H19 68°; C4-C5-C7-O8 -67°; C5-C7-O8-S9 114°", "energy_above_the_lowest_ev": 0.027}
{"conformer": "3", "shape": "C1-C2-C4-C5 171°; C2-C4-C5-O6 61°; C4-C5-O6-H19 -62°; C4-C5-C7-O8 170°; C5-C7-O8-S9 119°; hydrogen bond O6-H···O3 2.03 Å", "energy_above_the_lowest_ev": 0.027}
{"conformer": "4", "shape": "C1-C2-C4-C5 165°; C2-C4-C5-O6 176°; C4-C5-O6-H19 75°; C4-C5-C7-O8 -32°; C5-C7-O8-S9 -88°; hydrogen bond O6-H···O11 1.95 Å", "energy_above_the_lowest_ev": 0.055}
{"conformer": "5", "shape": "C1-C2-C4-C5 169°; C2-C4-C5-O6 63°; C4-C5-O6-H19 -60°; C4-C5-C7-O8 -57°; C5-C7-O8-S9 123°; hydrogen bond O6-H···O3 2.05 Å", "energy_above_the_lowest_ev": 0.055}

## CC(=O)NC[C@@H](O)CC(C)C

{"conformer": "1", "shape": "C1-C2-N4-C5 177°; C2-N4-C5-C6 -106°; N4-C5-C6-O7 -60°; C5-C6-O7-H19 173°; C5-C6-C8-C9 64°", "energy_above_the_lowest_ev": 0.000}
{"conformer": "2", "shape": "C1-C2-N4-C5 -175°; C2-N4-C5-C6 -71°; N4-C5-C6-O7 83°; C5-C6-O7-H19 -38°; C5-C6-C8-C9 65°; hydrogen bond O7-H···O3 1.85 Å", "energy_above_the_lowest_ev": 0.019}
{"conformer": "3", "shape": "C1-C2-N4-C5 -171°; C2-N4-C5-C6 83°; N4-C5-C6-O7 62°; C5-C6-O7-H19 -176°; C5-C6-C8-C9 60°", "energy_above_the_lowest_ev": 0.021}
{"conformer": "4", "shape": "C1-C2-N4-C5 -175°; C2-N4-C5-C6 -78°; N4-C5-C6-O7 75°; C5-C6-O7-H19 -23°; C5-C6-C8-C9 171°; hydrogen bond O7-H···O3 1.84 Å", "energy_above_the_lowest_ev": 0.035}
{"conformer": "5", "shape": "C1-C2-N4-C5 177°; C2-N4-C5-C6 150°; N4-C5-C6-O7 54°; C5-C6-O7-H19 75°; C5-C6-C8-C9 -179°", "energy_above_the_lowest_ev": 0.047}

## CC(=O)NC[C@@H](O)CC(F)(F)F

{"conformer": "1", "shape": "C1-C2-N4-C5 173°; C2-N4-C5-C6 75°; N4-C5-C6-O7 -78°; C5-C6-O7-H20 28°; C5-C6-C8-C9 62°; hydrogen bond O7-H···O3 1.84 Å", "energy_above_the_lowest_ev": 0.000}
{"conformer": "2", "shape": "C1-C2-N4-C5 176°; C2-N4-C5-C6 73°; N4-C5-C6-O7 -80°; C5-C6-O7-H20 31°; C5-C6-C8-C9 63°; hydrogen bond O7-H···O3 1.83 Å", "energy_above_the_lowest_ev": 0.002}
{"conformer": "3", "shape": "C1-C2-N4-C5 -180°; C2-N4-C5-C6 -98°; N4-C5-C6-O7 -63°; C5-C6-O7-H20 177°; C5-C6-C8-C9 167°", "energy_above_the_lowest_ev": 0.052}
{"conformer": "4", "shape": "C1-C2-N4-C5 -179°; C2-N4-C5-C6 80°; N4-C5-C6-O7 -48°; C5-C6-O7-H20 -23°; C5-C6-C8-C9 -51°; hydrogen bond O7-H···O3 1.91 Å", "energy_above_the_lowest_ev": 0.108}

## CC(=O)NC[C@@H](O)CC1CC1

{"conformer": "1", "shape": "C1-C2-N4-C5 174°; C2-N4-C5-C6 67°; N4-C5-C6-O7 -85°; C5-C6-O7-H19 42°; C5-C6-C8-C9 59°; hydrogen bond O7-H···O3 1.85 Å", "energy_above_the_lowest_ev": 0.000}
{"conformer": "2", "shape": "C1-C2-N4-C5 -177°; C2-N4-C5-C6 120°; N4-C5-C6-O7 58°; C5-C6-O7-H19 170°; C5-C6-C8-C9 -179°", "energy_above_the_lowest_ev": 0.004}
{"conformer": "3", "shape": "C1-C2-N4-C5 -176°; C2-N4-C5-C6 82°; N4-C5-C6-O7 -46°; C5-C6-O7-H19 -30°; C5-C6-C8-C9 -59°; hydrogen bond O7-H···O3 2.02 Å", "energy_above_the_lowest_ev": 0.005}
{"conformer": "4", "shape": "C1-C2-N4-C5 -176°; C2-N4-C5-C6 -73°; N4-C5-C6-O7 81°; C5-C6-O7-H19 -34°; C5-C6-C8-C9 72°; hydrogen bond O7-H···O3 1.85 Å", "energy_above_the_lowest_ev": 0.009}
{"conformer": "5", "shape": "C1-C2-N4-C5 -175°; C2-N4-C5-C6 116°; N4-C5-C6-O7 57°; C5-C6-O7-H19 -175°; C5-C6-C8-C9 66°", "energy_above_the_lowest_ev": 0.055}